## Tautomers, computed (gas phase, 298.15 K, ±0.013 to 0.03 eV)

tautomer A	tautomer B	ΔH (A to B) (eV)	ΔG (A to B) (eV)
CC(=O)c1cc(S)no1	CC(=O)c1cc(=S)[nH]o1	0.488	0.501
CC(=O)c1cc(S)no1	C=C(O)c1cc(=S)[nH]o1	0.868	0.906
CC(=O)c1cc(S)no1	C=C(O)c1cc(S)no1	0.443	0.466
Cc1ncc(N)cn1	C=C1N=CC(=N)CN1	1.410	1.450
Cc1ncc(N)cn1	CC1=NCC(=N)C=N1	1.130	1.142
Cc1ncc(N)cn1	C=C1N=CC(N)=CN1	1.251	1.252
CC(O)C(=O)OCN	C=C(O)C(O)OCN	1.183	1.180
CC(O)C(=O)OCN	CC(O)=C(O)OCN	1.164	1.167
CC(O)C(=O)OCN	CC(=O)C(O)OCN	0.635	0.596
C[SiH2]NC(C)=O	C=C(O)N[SiH2]C	1.044	1.064
C[SiH2]NC(C)=O	C[SiH2]N=C(C)O	0.652	0.663
O=[N+]([O-])C=CCl	[O-][N+](O)=C=CCl	1.798	1.768
CC(=O)c1cscc1O	CC(=O)C1=CSCC1=O	0.272	0.237
CC(=O)c1cscc1O	C=C(O)C1=CSCC1=O	0.726	0.724
CC(=O)c1cscc1O	C=C(O)c1cscc1O	0.751	0.759
CN(C=CCC(=O)O)CC(=O)O	CN(C=CCC(=O)O)C=C(O)O	0.928	0.922
CN(C=CCC(=O)O)CC(=O)O	CN(C=CC=C(O)O)CC(=O)O	0.851	0.884
CN(C=CCC(=O)O)CC(=O)O	CN(C=CC=C(O)O)C=C(O)O	1.851	1.823
CCC(O)(CC(=O)O)OC	CCC(O)(C=C(O)O)OC	0.952	0.951
CN(C)C(=O)Cc1ccc([N+](=O)[O-])cc1	CN(C)C(O)=Cc1ccc([N+](=O)[O-])cc1	0.824	0.872
c1ccc(-c2cc(C3CC3)n[nH]2)cc1	c1ccc(-c2cc(C3CC3)[nH]n2)cc1	0.005	0.002
C=C(C#N)COC=CO	C=C(C#N)COCC=O	-0.194	-0.202
C=Cc1ccc(S)nc1	C=Cc1ccc(=S)[nH]c1	0.044	0.065
C=Cc1ccc(S)nc1	CC=C1C=CC(=S)N=C1	0.706	0.703